Acidities (calculated, isolated molecules, 298.15 K, ±0.02 eV):

CC(C#N)CCC(N)=O:

ion formed: atom; deprotonation enthalpy (eV)
CC(C#N)CCC([NH-])=O: N; 15.257
C[C-](C#N)CCC(N)=O: C; 15.732
CC(C#N)C[CH-]C(N)=O: C; 15.762

CC(C#N)CCC1CC1:

C[C-](C#N)CCC1CC1: C; 16.291